A distorted molecule: calculated positions (Å) and forces (eV/Å, ±0.009); atoms in the order of the SMILES, hydrogens last

**O=[N+]([O-])[C@@H]1[C@H]2[C@H](Cc3ccccc3)[C@H]21**

Energy above the relaxed shape: 2.64 eV

{"atoms": ["O", "N", "O", "C", "C", "C", "C", "C", "C", "C", "C", "C", "C", "C", "H", "H", "H", "H", "H", "H", "H", "H", "H", "H", "H"],
 "positions": [[2.06, -1.97, 4.53], [0.97, -1.88, 3.79], [0.02, -2.61, 3.79], [0.99, -0.7, 2.84], [-0.24, -0.05, 2.57], [0.1, 0.41, 1.24], [-1.11, 0.73, 0.3], [-0.66, 0.59, -1.13], [-0.23, 1.85, -1.78], [0.22, 1.75, -3.2], [0.22, 0.5, -3.76], [-0.23, -0.71, -3.2], [-0.73, -0.53, -1.85], [0.39, -1.0, 1.47], [1.92, -0.11, 2.88], [-1.25, -0.19, 3.2], [0.75, 1.12, 1.12], [-1.58, 1.7, 0.48], [-1.9, 0.0, 0.44], [-0.26, 2.74, -1.25], [0.54, 2.73, -3.62], [0.58, 0.4, -4.82], [-0.16, -1.6, -3.64], [-0.96, -1.44, -1.34], [0.1, -1.86, 1.15]],
 "forces": [[-3.74, -0.04, -2.3], [3.84, 1.2, 1.62], [0.06, -0.27, 0.25], [2.59, -1.13, 0.15], [-4.18, -1.57, 2.17], [-5.67, -0.9, -2.08], [0.53, -1.46, -0.18], [0.28, 5.61, -0.4], [0.42, -5.06, -3.46], [-1.12, 1.83, 4.54], [0.68, -1.47, -3.47], [-0.62, 6.01, 4.21], [1.14, -3.42, -2.1], [1.92, 5.05, 4.07], [-0.31, -0.81, 0.48], [2.59, 0.43, -2.04], [4.11, 3.24, -0.49], [0.37, 0.28, 0.13], [-0.11, -0.25, 0.4], [0.02, 1.94, 0.97], [-0.18, -1.39, -0.22], [-0.25, 0.33, 1.17], [0.1, -3.2, -1.73], [-0.52, -0.29, 0.25], [-1.96, -4.65, -1.94]]}